**Calculated reaction enthalpies from bond strengths (isolated molecules, 298.15 K, bond dissociation enthalpies in kJ/mol, from a machine-learned potential, ±2 kJ/mol)**

CC(=O)COC(=O)C(N)Cl + CCl (chloromethane) → CC(=O)COC(C)=O + NC(Cl)Cl
Broken: C-C in CC(=O)COC(=O)C(N)Cl 370, C-Cl in CCl (chloromethane) 350
Formed: C-C in CC(=O)COC(C)=O 402, C-Cl in NC(Cl)Cl 322
ΔH = 720 - 724 = -4 kJ/mol

O=C(CC(F)F)CC(O)[SiH3] + BrBr (bromine) → OC([SiH3])CBr + O=C(Br)CC(F)F
Broken: C-C in O=C(CC(F)F)CC(O)[SiH3] 356, Br-Br in BrBr (bromine) 192
Formed: C-Br in OC([SiH3])CBr 295, C-Br in O=C(Br)CC(F)F 288
ΔH = 548 - 583 = -35 kJ/mol

O=COCCc1ccncc1 + O (water) → O=COCO + Cc1ccncc1
Broken: C-C in O=COCCc1ccncc1 329, O-H in O (water) 496
Formed: C-O in O=COCO 420, C-H in Cc1ccncc1 380
ΔH = 825 - 800 = 25 kJ/mol